## Bonds broken and formed (calculated, isolated molecules, 298.15 K, bond dissociation enthalpies in kJ/mol, ±2 kJ/mol)

CC(=O)c1sncc1N + chloromethane, CCl → methane, C + Nc1cnsc1C(=O)CCl; broken H-C in CC(=O)c1sncc1N 404.3, C-Cl in chloromethane, CCl 349.7; formed H-C in methane, C 438.0, C-Cl in Nc1cnsc1C(=O)CCl 313.9; ΔH 754.0 - 751.9 = 2.1 kJ/mol